## Bonds broken and formed, calculated (isolated molecules, 298.15 K, bond dissociation enthalpies in kJ/mol, machine-learned potential, ±2 kJ/mol)

CSc1nc2ccc(C(N)=O)cc2[nH]1 + [H][H] → CSc1nc2ccccc2[nH]1 + NC=O; broken C-C in CSc1nc2ccc(C(N)=O)cc2[nH]1 427, H-H in [H][H] 435; formed C-H in CSc1nc2ccccc2[nH]1 473, C-H in NC=O 393; ΔH 862 - 866 = -4 kJ/mol

CSc1nc2ccc(C=O)cc2[nH]1 + BrBr → CSc1nc2ccc(Br)cc2[nH]1 + O=CBr; broken C-C in CSc1nc2ccc(C=O)cc2[nH]1 423, Br-Br in BrBr 192; formed C-Br in CSc1nc2ccc(Br)cc2[nH]1 345, C-Br in O=CBr 283; ΔH 615 - 628 = -13 kJ/mol